Computed effects of one substituent (isolated molecules, 298.15 K, ±2 kJ/mol)

Bond dissociation enthalpy

| substituent | molecule | product | bond dissociation enthalpy (kJ/mol) |
| --- | --- | --- | --- |
| methyl | Cc1cc2cccc(F)c2[nH]1 | Cc1cc2cc[c]c(F)c2[nH]1 + [H] | 482.8 |
| nitro | O=[N+]([O-])c1cc2cccc(F)c2[nH]1 | O=[N+]([O-])c1cc2cc[c]c(F)c2[nH]1 + [H] | 483.8 |
| carboxy | O=C(O)c1cc2cccc(F)c2[nH]1 | O=C(O)c1cc2cc[c]c(F)c2[nH]1 + [H] | 483.2 |
| ethyl | CCc1cc2cccc(F)c2[nH]1 | CCc1cc2cc[c]c(F)c2[nH]1 + [H] | 482.7 |
| fluoro | Fc1cc2cccc(F)c2[nH]1 | Fc1cc2cc[c]c(F)c2[nH]1 + [H] | 483.6 |

Condensation of the acid with methylamine with CN

| substituent | molecule | product | reaction enthalpy (kJ/mol) |
| --- | --- | --- | --- |
| carboxy | CCN(C(=O)O)C(=O)O | CCN(C(=O)O)C(=O)NC + O | -34.1 |
| 4-fluorophenyl | CCN(C(=O)O)c1ccc(F)cc1 | CCN(C(=O)NC)c1ccc(F)cc1 + O | -23.5 |
| tert-butyl | CCN(C(=O)O)C(C)(C)C | CCN(C(=O)NC)C(C)(C)C + O | -7.2 |
| H | CCNC(=O)O | CCNC(=O)NC + O | -13.7 |
| 2-hydroxyethyl | CCN(CCO)C(=O)O | CCN(CCO)C(=O)NC + O | -11.9 |

Deprotonation enthalpy

| substituent | molecule | product | deprotonation enthalpy (kJ/mol) |
| --- | --- | --- | --- |
| carbamoyl | CC(S)CC(N)=O | CC(S)[CH-]C(N)=O | 1528.3 |
| methoxycarbonyl | COC(=O)CC(C)S | COC(=O)[CH-]C(C)S | 1516.3 |
| formyl | CC(S)CC=O | CC(S)[CH-]C=O | 1482.4 |
| carboxy | CC(S)CC(=O)O | CC(S)[CH-]C(=O)O | 1504.5 |
| nitro | CC(S)C[N+](=O)[O-] | CC(S)[CH-][N+](=O)[O-] | 1454.8 |